Calculated proton affinities (gas phase, 298.15 K, machine-learned potential, ±0.02 eV)

CCOC1CCN([Si](C)(C)C)C1S(=O)(=O)c1ccnnc1P(C)C

ion formed: atom, proton affinity (eV)
CCOC1CCN([Si](C)(C)C)C1S(=O)(=O)c1ccnnc1[PH+](C)C: P, 9.940
CCOC1CCN([Si](C)(C)C)C1S(=O)(=O)c1ccn[nH+]c1P(C)C: N, 9.849
CCOC1CC[NH+]([Si](C)(C)C)C1S(=O)(=O)c1ccnnc1P(C)C: N, 9.822
CCOC1CCN([Si](C)(C)C)C1S(=O)(=O)c1cc[nH+]nc1P(C)C: N, 9.745
CC[OH+]C1CCN([Si](C)(C)C)C1S(=O)(=O)c1ccnnc1P(C)C: O, 8.847

CCOC1CCNC1

CCOC1CC[NH2+]C1: N, 9.997

CCOC1CCOCC1

CC[OH+]C1CCOCC1: O, 8.830

CCOC1CCS1

CC[OH+]C1CCS1: O, 8.494

CCOC1CCSCN1

CCOC1CCSC[NH2+]1: N, 9.606
CCOC1CC[SH+]CN1: S, 8.963

CCOC1CCc2cnc(OC3CCCCC3)cc21

CCOC1CCc2c[nH+]c(OC3CCCCC3)cc21: N, 10.118
CCOC1CCc2cnc([OH+]C3CCCCC3)cc21: O, 8.804
CC[OH+]C1CCc2cnc(OC3CCCCC3)cc21: O, 8.781

CCOC1CNCC(B(O)O)C1

CCOC1C[NH2+]CC(B(O)O)C1: N, 10.215
CC[OH+]C1CNCC(B(O)O)C1: O, 8.755
CCOC1CNCC(B(O)[OH2+])C1: O, 7.894

CCOC1CNCN1

CCOC1C[NH2+]CN1: N, 9.784
CCOC1CNC[NH2+]1: N, 9.716

CCOC1CNCNC1

CC[OH+]C1CNCNC1: O, 9.194

CCOC1CNc2cnccc2C1

CCOC1CNc2c[nH+]ccc2C1: N, 10.233
CCOC1C[NH2+]c2cnccc2C1: N, 9.590

CCOC1COCCSC1

CCOC1COCC[SH+]C1: S, 9.057
CC[OH+]C1COCCSC1: O, 9.030
CCOC1C[OH+]CCSC1: O, 8.855